Computed electron affinities of radicals (isolated molecules, 298.15 K, ±0.02 eV)

{"radical": "[C]#CCOC(=N)CC=C", "anion": "[C-]#CCOC(=N)CC=C", "electron_affinity_ev": 3.314}